Enthalpies of isomers, computed (gas phase, 298.15 K)

**C10H13NO2 (±1 kJ/mol)**

{"isomer": "N#CCCC(=O)/C=C(\\O)C1CCC1", "enthalpy_above_the_lowest_of_these_kj_per_mol": 0}
{"isomer": "N#CCCC(=O)/C=C(/O)C1CCC1", "enthalpy_above_the_lowest_of_these_kj_per_mol": 44}

**C9H11F3O (±1 kJ/mol)**

{"isomer": "FC(F)(F)O/C=C\\C=C\\C1CCC1", "enthalpy_above_the_lowest_of_these_kj_per_mol": 0}
{"isomer": "FC(F)(F)O/C=C/C=C/C1CCC1", "enthalpy_above_the_lowest_of_these_kj_per_mol": 2}
{"isomer": "FC(F)(F)O/C=C\\C=C/C1CCC1", "enthalpy_above_the_lowest_of_these_kj_per_mol": 5}
{"isomer": "FC(F)(F)O/C=C/C=C\\C1CCC1", "enthalpy_above_the_lowest_of_these_kj_per_mol": 6}

**C13H14O2 (±1 kJ/mol)**

{"isomer": "O=C1[C@@H]([C@H]2CO2)CC[C@H]1c1ccccc1", "enthalpy_above_the_lowest_of_these_kj_per_mol": 0}
{"isomer": "O=C1[C@H](c2ccccc2)CC[C@H]1[C@H]1CO1", "enthalpy_above_the_lowest_of_these_kj_per_mol": 4}
{"isomer": "O=C1[C@@H]([C@@H]2CO2)CC[C@H]1c1ccccc1", "enthalpy_above_the_lowest_of_these_kj_per_mol": 4}
{"isomer": "O=C1[C@H](c2ccccc2)CC[C@H]1[C@@H]1CO1", "enthalpy_above_the_lowest_of_these_kj_per_mol": 5}

**C7H15ClSSi (±0.8 kJ/mol)**

{"isomer": "C[Si](C)(C)[C@H]1CS[C@H](Cl)C1", "enthalpy_above_the_lowest_of_these_kj_per_mol": 0}
{"isomer": "C[Si](C)(C)[C@H]1CS[C@@H](Cl)C1", "enthalpy_above_the_lowest_of_these_kj_per_mol": 7}

**C8H9F2N (±0.9 kJ/mol)**

{"isomer": "C#C/C=C\\N[C@H](C=C)C(F)F", "enthalpy_above_the_lowest_of_these_kj_per_mol": 0}
{"isomer": "C#C/C=C/N[C@H](C=C)C(F)F", "enthalpy_above_the_lowest_of_these_kj_per_mol": 11}

**C11H11NO2 (±1 kJ/mol)**

{"isomer": "N#Cc1ccc(C[C@H](O)[C@H]2CO2)cc1", "enthalpy_above_the_lowest_of_these_kj_per_mol": 0}
{"isomer": "N#Cc1ccc(C[C@H](O)[C@@H]2CO2)cc1", "enthalpy_above_the_lowest_of_these_kj_per_mol": 3}

**C3H7NO3S (±0.8 kJ/mol)**

{"isomer": "CS(=O)(=O)[N@]1C[C@H]1O", "enthalpy_above_the_lowest_of_these_kj_per_mol": 0}
{"isomer": "CS(=O)(=O)[N@]1C[C@@H]1O", "enthalpy_above_the_lowest_of_these_kj_per_mol": 0}

**C6H6O4 (±1.9 kJ/mol)**

{"isomer": "O=C(O)OCc1ccco1", "enthalpy_above_the_lowest_of_these_kj_per_mol": 0}
{"isomer": "O=C(Cc1ccco1)OO", "enthalpy_above_the_lowest_of_these_kj_per_mol": 261}
{"isomer": "C#CCC(=O)OOC(C)=O", "enthalpy_above_the_lowest_of_these_kj_per_mol": 347}